Calculated positions (pm), relaxed molecules. Atoms in no particular order

atom x y z
H1 484.8 302.2 -25.2
C2 270.6 302.8 -7.6
C3 401.1 105.0 -44.9
H4 -79.7 -288.2 35.5
H5 -290.7 -305.2 -140.7
C6 394.6 242.7 -25.5
C7 285.3 28.5 -46.3
C8 34.6 11.2 -24.9
H9 -318.7 -327.7 32.7
H10 58.7 273.4 6.4
H11 -325.6 100.6 209.4
H12 263.7 409.7 6.9
H13 -250.0 -131.3 200.0
C14 154.9 225.9 -8.2
H15 117.6 -178.9 12.2
C16 -219.2 -142.9 -17.9
H17 292.8 -77.8 -65.2
H18 -56.0 69.0 -35.9
C19 27.4 -121.8 -6.1
C20 -256.9 -71.8 109.4
N21 -85.9 -200.1 -12.8
H22 -220.4 -70.6 -99.8
H23 -304.7 115.4 26.4
H24 -418.8 -214.5 -57.9
C25 -298.0 54.6 115.7
C26 159.7 87.3 -26.5
C27 -318.1 -254.5 -48.4
H28 496.8 57.2 -60.7

SMILES: C=C[C@H](C)N/C=C/c1ccccc1

atom x y z
H1 386.9 -39.7 333.7
H2 -411.0 -100.6 -113.3
C3 -81.0 114.9 -93.1
H4 125.0 254.7 -34.0
C5 119.1 159.1 18.5
O6 198.7 71.6 -55.8
H7 114.8 -103.8 16.0
H8 -23.9 60.0 -167.8
C9 -340.9 -134.9 -37.6
C10 212.4 -56.9 4.3
O11 -14.0 116.0 30.1
H12 155.1 168.8 120.8
H13 -102.7 216.5 -126.0
O14 -105.5 -147.4 -86.4
C15 -204.4 -81.8 -67.7
C16 337.6 -44.7 240.0
H17 270.6 -115.6 -66.2
O18 -206.1 53.9 -72.2
H19 -338.0 -243.2 -35.1
H20 -374.3 -95.8 58.4
C21 281.7 -51.0 133.4

SMILES: C#CCOCOCOC(C)=O